**Bond dissociation enthalpy by substituent (computed, gas phase, 298.15 K, from a machine-learned potential, ±0.02 eV)**

substituent,molecule,product,bond dissociation enthalpy (eV)
methoxy,COCCCCCOC(C)=O,COCCCC[CH]OC(C)=O + [H],4.201
acetamido,CC(=O)NCCCCCOC(C)=O,CC(=O)NCCCC[CH]OC(C)=O + [H],4.231
H,CCCCCOC(C)=O,CCCC[CH]OC(C)=O + [H],4.243
fluoro,CC(=O)OCCCCCF,CC(=O)O[CH]CCCCF + [H],4.244
methylthio,CSCCCCCOC(C)=O,CSCCCC[CH]OC(C)=O + [H],4.259
isopropyl,CC(=O)OCCCCCC(C)C,CC(=O)O[CH]CCCCC(C)C + [H],4.250
phenyl,CC(=O)OCCCCCc1ccccc1,CC(=O)O[CH]CCCCc1ccccc1 + [H],4.310
carbamoyl,CC(=O)OCCCCCC(N)=O,CC(=O)O[CH]CCCCC(N)=O + [H],4.317
methyl,CCCCCCOC(C)=O,CCCCC[CH]OC(C)=O + [H],4.255
amino,CC(=O)OCCCCCN,CC(=O)O[CH]CCCCN + [H],4.258
vinyl,C=CCCCCCOC(C)=O,C=CCCCC[CH]OC(C)=O + [H],4.250
hydroxymethyl,CC(=O)OCCCCCCO,CC(=O)O[CH]CCCCCO + [H],4.251
dimethylamino,CC(=O)OCCCCCN(C)C,CC(=O)O[CH]CCCCN(C)C + [H],4.231
acetyl,CC(=O)CCCCCOC(C)=O,CC(=O)CCCC[CH]OC(C)=O + [H],4.235
ethynyl,C#CCCCCCOC(C)=O,C#CCCCC[CH]OC(C)=O + [H],4.255
carboxy,CC(=O)OCCCCCC(=O)O,CC(=O)O[CH]CCCCC(=O)O + [H],4.225
benzyl,CC(=O)OCCCCCCc1ccccc1,CC(=O)O[CH]CCCCCc1ccccc1 + [H],4.163
methoxycarbonyl,COC(=O)CCCCCOC(C)=O,COC(=O)CCCC[CH]OC(C)=O + [H],4.248
acetoxy,CC(=O)OCCCCCOC(C)=O,CC(=O)O[CH]CCCCOC(C)=O + [H],4.254
hydroxy,CC(=O)OCCCCCO,CC(=O)O[CH]CCCCO + [H],4.353

substituent,molecule,product,bond dissociation enthalpy (eV)
H,CCc1cccc(OC)c1,CCc1cccc([O])c1 + [CH3],2.802
bromo,CCc1cccc(OCBr)c1,CCc1cccc([O])c1 + [CH2]Br,2.867
ethyl,CCCOc1cccc(CC)c1,[CH2]CC + CCc1cccc([O])c1,2.914
acetyl,CCc1cccc(OCC(C)=O)c1,CCc1cccc([O])c1 + [CH2]C(C)=O,2.592
cyano,CCc1cccc(OCC#N)c1,CCc1cccc([O])c1 + [CH2]C#N,2.368
carboxy,CCc1cccc(OCC(=O)O)c1,CCc1cccc([O])c1 + [CH2]C(=O)O,2.555
hydroxy,CCc1cccc(OCO)c1,CCc1cccc([O])c1 + [CH2]O,3.007
methylsulfonyl,CCc1cccc(OCS(C)(=O)=O)c1,CCc1cccc([O])c1 + [CH2]S(C)(=O)=O,2.855
formyl,CCc1cccc(OCC=O)c1,CCc1cccc([O])c1 + [CH2]C=O,2.480
trifluoromethyl,CCc1cccc(OCC(F)(F)F)c1,CCc1cccc([O])c1 + [CH2]C(F)(F)F,2.832
ethynyl,C#CCOc1cccc(CC)c1,C#C[CH2] + CCc1cccc([O])c1,2.264
phenyl,CCc1cccc(OCc2ccccc2)c1,CCc1cccc([O])c1 + [CH2]c1ccccc1,2.353
acetoxy,CCc1cccc(OCOC(C)=O)c1,CCc1cccc([O])c1 + [CH2]OC(C)=O,2.982
amino,CCc1cccc(OCN)c1,CCc1cccc([O])c1 + [CH2]N,2.804
chloro,CCc1cccc(OCCl)c1,CCc1cccc([O])c1 + [CH2]Cl,2.835
hydroxymethyl,CCc1cccc(OCCO)c1,CCc1cccc([O])c1 + [CH2]CO,2.955
fluoro,CCc1cccc(OCF)c1,CCc1cccc([O])c1 + [CH2]F,3.181
mercapto,CCc1cccc(OCS)c1,CCc1cccc([O])c1 + [CH2]S,2.591
benzyl,CCc1cccc(OCCc2ccccc2)c1,CCc1cccc([O])c1 + [CH2]Cc1ccccc1,2.936
methoxy,CCc1cccc(OCOC)c1,CCc1cccc([O])c1 + [CH2]OC,2.991

substituent,molecule,product,bond dissociation enthalpy (eV)
benzyl,CC(C)COc1cccc(Cc2ccccc2)c1,CC(C)COc1[c]ccc(Cc2ccccc2)c1 + [H],4.906
H,CC(C)COc1ccccc1,CC(C)COc1[c]cccc1 + [H],4.881
phenyl,CC(C)COc1cccc(-c2ccccc2)c1,CC(C)COc1[c]ccc(-c2ccccc2)c1 + [H],4.901
isopropyl,CC(C)COc1cccc(C(C)C)c1,CC(C)COc1[c]ccc(C(C)C)c1 + [H],4.896
fluoro,CC(C)COc1cccc(F)c1,CC(C)COc1[c]ccc(F)c1 + [H],4.929
aminomethyl,CC(C)COc1cccc(CN)c1,CC(C)COc1[c]ccc(CN)c1 + [H],4.904
ethynyl,C#Cc1cccc(OCC(C)C)c1,C#Cc1cc[c]c(OCC(C)C)c1 + [H],4.905
acetamido,CC(=O)Nc1cccc(OCC(C)C)c1,CC(=O)Nc1cc[c]c(OCC(C)C)c1 + [H],4.951
methylsulfonyl,CC(C)COc1cccc(S(C)(=O)=O)c1,CC(C)COc1[c]ccc(S(C)(=O)=O)c1 + [H],4.923
chloro,CC(C)COc1cccc(Cl)c1,CC(C)COc1[c]ccc(Cl)c1 + [H],4.920
ethyl,CCc1cccc(OCC(C)C)c1,CCc1cc[c]c(OCC(C)C)c1 + [H],4.893
methoxy,COc1cccc(OCC(C)C)c1,COc1cc[c]c(OCC(C)C)c1 + [H],4.930
methoxycarbonyl,COC(=O)c1cccc(OCC(C)C)c1,COC(=O)c1cc[c]c(OCC(C)C)c1 + [H],4.913
hydroxy,CC(C)COc1cccc(O)c1,CC(C)COc1[c]ccc(O)c1 + [H],4.934
carboxy,CC(C)COc1cccc(C(=O)O)c1,CC(C)COc1[c]ccc(C(=O)O)c1 + [H],4.915
methylthio,CSc1cccc(OCC(C)C)c1,CSc1cc[c]c(OCC(C)C)c1 + [H],4.916
vinyl,C=Cc1cccc(OCC(C)C)c1,C=Cc1cc[c]c(OCC(C)C)c1 + [H],4.906
formyl,CC(C)COc1cccc(C=O)c1,CC(C)COc1[c]ccc(C=O)c1 + [H],4.925
cyano,CC(C)COc1cccc(C#N)c1,CC(C)COc1[c]ccc(C#N)c1 + [H],4.914
nitro,CC(C)COc1cccc([N+](=O)[O-])c1,CC(C)COc1[c]ccc([N+](=O)[O-])c1 + [H],4.934